**Geometry (calculated, gas phase, Å, at the energy minimum)**

O=C/C=C\OCCCl, C5H7ClO2

15
O=C/C=C\OCCCl C5H7ClO2
Cl 2.2829 -0.7068 1.3031
C -0.2541 -1.4564 0.6539
H -0.8918 -2.2653 0.2987
H 1.3130 -2.8373 1.1272
H -0.5306 -1.2140 1.6814
O -0.5035 -0.3525 -0.2001
C -0.5589 1.9990 -0.3602
H -0.5316 2.9481 0.1528
O -0.7977 3.0313 -2.4646
C -0.7030 2.0106 -1.8119
H 1.4900 -2.0432 -0.4535
C -0.4493 0.8737 0.3612
H -0.3271 0.8939 1.4377
C 1.1838 -1.9077 0.5793
H -0.7221 1.0265 -2.3049

Rotational constants (GHz): 3.513, 0.730, 0.667

O=C/C=C\OCOC(F)(F)F, C5H5F3O3

16
O=C/C=C\OCOC(F)(F)F C5H5F3O3
O 3.7235 -1.1702 1.1546
C -1.5460 -0.1912 0.1531
H 2.0145 -1.6909 0.2261
C 0.4509 0.2459 1.2493
C 2.5456 -1.0125 0.9100
F -1.4654 1.8131 -2.6798
F -2.2276 -0.1952 -2.5097
O -0.2569 -0.6153 0.4693
C -1.3390 0.6765 -2.0260
H 2.2594 0.7693 2.1445
F -0.1309 0.1771 -2.2676
H -0.1144 1.0698 1.6694
C 1.7546 0.0746 1.4906
H -2.0466 -1.0366 -0.3067
H -2.0752 0.1547 1.0380
O -1.5465 0.9309 -0.7151

Rotational constants (GHz): 2.344, 0.503, 0.469